# Bonds broken and formed (calculated, isolated molecules, 298.15 K, bond dissociation enthalpies in kcal/mol, machine-learned potential, ±0.5 kcal/mol)

C=NC(=O)CSC + hydrogen peroxide, OO → CSCO + C=NC(=O)O; broken C-C in C=NC(=O)CSC 62.8, O-O in hydrogen peroxide, OO 50.1; formed C-O in CSCO 88.1, C-O in C=NC(=O)O 90.5; ΔH 112.9 - 178.6 = -65.7 kcal/mol